## Reaction enthalpies from bond strengths (calculated, gas phase, 298.15 K, bond dissociation enthalpies in kJ/mol, ±2 kJ/mol)

C=C=CCc1ccco1 + Cl (hydrogen chloride) -> C=C=CCCl + c1ccoc1 (furan); broken C-C in C=C=CCc1ccco1 413.7, Cl-H in Cl (hydrogen chloride) 431.1; formed C-Cl in C=C=CCCl 297.3, C-H in c1ccoc1 (furan) 501.7; ΔH 844.8 - 799.0 = 45.8 kJ/mol

C=C=CCc1cccs1 + C (methane) -> CCc1cccs1 (2-ethylthiophene) + C=C=C (allene); broken C-C in C=C=CCc1cccs1 270.2, C-H in C (methane) 438.0; formed C-C in CCc1cccs1 (2-ethylthiophene) 313.5, C-H in C=C=C (allene) 379.1; ΔH 708.2 - 692.6 = 15.6 kJ/mol